**Proton affinities (computed, gas phase, 298.15 K, machine-learned potential, ±0.019 eV)**

C=CN(C)CCOC

ion formed: atom; proton affinity (eV)
C=C[NH+](C)CCOC: N; 9.847

C=CN(C)CN

C=C[NH+](C)CN: N; 9.634
C=CN(C)C[NH3+]: N; 9.414

C=CN(C)CO

C=C[NH+](C)CO: N; 9.371

C=CN(C)COC

C=C[NH+](C)COC: N; 9.402

C=CN(C)CS(C)(=O)=O

C=C[NH+](C)CS(C)(=O)=O: N; 9.155

C=CN(C)CSC

C=C[NH+](C)CSC: N; 9.433